**Calculated conformers (gas phase, atoms numbered as in the SMILES, hydrogens last, ±0.1 kcal/mol)**

**CC(=O)[C@@H](N)C(=O)NCC=O**

| conformer | shape | relative energy (kcal/mol) |
| --- | --- | --- |
| 1 | C1-C2-C4-N5 170°; C2-C4-N5-H16 -120°; C2-C4-C6-O7 66°; C4-C6-N8-C9 -178°; C6-N8-C9-C10 167°; hydrogen bond N5-H···O3 2.09 Å | 0.00 |
| 2 | C1-C2-C4-N5 -166°; C2-C4-N5-H16 -22°; C2-C4-C6-O7 76°; C4-C6-N8-C9 166°; C6-N8-C9-C10 -71°; hydrogen bond N5-H···O3 2.08 Å | 0.08 |
| 3 | C1-C2-C4-N5 -175°; C2-C4-N5-H16 -134°; C2-C4-C6-O7 71°; C4-C6-N8-C9 -178°; C6-N8-C9-C10 167°; hydrogen bond N5-H···O3 2.08 Å | 0.10 |
| 4 | C1-C2-C4-N5 -171°; C2-C4-N5-H16 -20°; C2-C4-C6-O7 76°; C4-C6-N8-C9 -169°; C6-N8-C9-C10 88°; hydrogen bond N5-H···O3 2.10 Å; hydrogen bond N8-H···N5 2.12 Å | 0.42 |

**CC(=O)[C@@H](N)C(=O)NCCO**

| conformer | shape | relative energy (kcal/mol) |
| --- | --- | --- |
| 1 | C1-C2-C4-N5 172°; C2-C4-N5-H16 -123°; C2-C4-C6-O7 67°; C4-C6-N8-C9 176°; C6-N8-C9-C10 65°; hydrogen bond N5-H···O3 2.08 Å; hydrogen bond N8-H···N5 2.08 Å; hydrogen bond O11-H···O7 1.86 Å | 0.00 |
| 2 | C1-C2-C4-N5 175°; C2-C4-N5-H16 -4°; C2-C4-C6-O7 67°; C4-C6-N8-C9 176°; C6-N8-C9-C10 66°; hydrogen bond N5-H···O3 2.07 Å; hydrogen bond N8-H···N5 2.09 Å; hydrogen bond O11-H···O7 1.86 Å | 0.01 |
| 3 | C1-C2-C4-N5 167°; C2-C4-N5-H16 -115°; C2-C4-C6-O7 63°; C4-C6-N8-C9 -179°; C6-N8-C9-C10 -84°; hydrogen bond N5-H···O3 2.10 Å; hydrogen bond N8-H···N5 2.10 Å | 1.31 |
| 4 | C1-C2-C4-N5 168°; C2-C4-N5-H16 4°; C2-C4-C6-O7 63°; C4-C6-N8-C9 178°; C6-N8-C9-C10 82°; hydrogen bond N5-H···O3 2.09 Å; hydrogen bond N8-H···N5 2.11 Å | 1.55 |
| 5 | C1-C2-C4-N5 171°; C2-C4-N5-H16 -120°; C2-C4-C6-O7 68°; C4-C6-N8-C9 -176°; C6-N8-C9-C10 88°; hydrogen bond N5-H···O3 2.08 Å; hydrogen bond N8-H···N5 2.12 Å | 1.60 |

**CC(=O)[C@@H](N)C(=O)NCc1cccs1**

| conformer | shape | relative energy (kcal/mol) |
| --- | --- | --- |
| 1 | C1-C2-C4-N5 173°; C2-C4-N5-H19 -125°; C2-C4-C6-O7 69°; C4-C6-N8-C9 -174°; C6-N8-C9-C10 82°; hydrogen bond N5-H···O3 2.08 Å; hydrogen bond N8-H···N5 2.11 Å | 0.00 |
| 2 | C1-C2-C4-N5 -173°; C2-C4-N5-H19 -136°; C2-C4-C6-O7 75°; C4-C6-N8-C9 -174°; C6-N8-C9-C10 82°; hydrogen bond N5-H···O3 2.08 Å; hydrogen bond N8-H···N5 2.14 Å | 0.05 |
| 3 | C1-C2-C4-N5 173°; C2-C4-N5-H19 -125°; C2-C4-C6-O7 66°; C4-C6-N8-C9 175°; C6-N8-C9-C10 -83°; hydrogen bond N5-H···O3 2.07 Å; hydrogen bond N8-H···N5 2.11 Å | 0.19 |
| 4 | C1-C2-C4-N5 171°; C2-C4-N5-H19 -1°; C2-C4-C6-O7 66°; C4-C6-N8-C9 179°; C6-N8-C9-C10 -179°; hydrogen bond N5-H···O3 2.09 Å; hydrogen bond N8-H···N5 2.12 Å | 0.86 |
| 5 | C1-C2-C4-N5 172°; C2-C4-N5-H19 -125°; C2-C4-C6-O7 69°; C4-C6-N8-C9 -179°; C6-N8-C9-C10 147°; hydrogen bond N5-H···O3 2.08 Å; hydrogen bond N8-H···N5 2.12 Å | 1.31 |

**CC(=O)C[C@@H](N)C(=O)NCCF**

| conformer | shape | relative energy (kcal/mol) |
| --- | --- | --- |
| 1 | C1-C2-C4-C5 -156°; C2-C4-C5-N6 -67°; C4-C5-N6-H19 46°; C4-C5-C7-O8 31°; C5-C7-N9-C10 -178°; hydrogen bond N6-H···O3 2.22 Å | 0.00 |
| 2 | C1-C2-C4-C5 179°; C2-C4-C5-N6 67°; C4-C5-N6-H19 47°; C4-C5-C7-O8 33°; C5-C7-N9-C10 180° | 0.49 |
| 3 | C1-C2-C4-C5 176°; C2-C4-C5-N6 68°; C4-C5-N6-H19 -55°; C4-C5-C7-O8 75°; C5-C7-N9-C10 -179°; hydrogen bond N6-H···O3 2.27 Å | 0.91 |
| 4 | C1-C2-C4-C5 -142°; C2-C4-C5-N6 -70°; C4-C5-N6-H19 44°; C4-C5-C7-O8 28°; C5-C7-N9-C10 178°; hydrogen bond N6-H···O3 2.21 Å | 1.07 |
| 5 | C1-C2-C4-C5 134°; C2-C4-C5-N6 163°; C4-C5-N6-H19 46°; C4-C5-C7-O8 27°; C5-C7-N9-C10 -174° | 1.70 |